**Conformers (calculated, isolated molecules, atoms numbered as in the SMILES, hydrogens last, machine-learned potential, ±0.4 kJ/mol)**

NN[C@]1(CO)[C@H](S(N)(=O)=O)N[C@]1(C=O)[C@H](S)/C(C=O)=C/C(=O)O:

conformer	shape	ΔE (kJ/mol)
1	H24-N1-N2-C3 165°; N1-N2-C3-C4 47°; N2-C3-C4-O5 38°; C3-C4-O5-H29 46°; C3-C6-S7-N8 66°; hydrogen bond N1-H···O5 2.23 Å; hydrogen bond N2-H···O10 2.07 Å; hydrogen bond O5-H···O19 1.87 Å	0.00
2	H24-N1-N2-C3 -175°; N1-N2-C3-C4 31°; N2-C3-C4-O5 52°; C3-C4-O5-H29 -75°; C3-C6-S7-N8 -58°; hydrogen bond N1-H···O9 2.14 Å	8.03
3	H24-N1-N2-C3 -95°; N1-N2-C3-C4 -36°; N2-C3-C4-O5 -60°; C3-C4-O5-H29 50°; C3-C6-S7-N8 -147°; hydrogen bond N1-H···O19 2.08 Å; hydrogen bond N2-H···O9 2.17 Å	19.02
4	H24-N1-N2-C3 81°; N1-N2-C3-C4 -74°; N2-C3-C4-O5 52°; C3-C4-O5-H29 65°; C3-C6-S7-N8 60°; hydrogen bond N1-H···O5 2.26 Å; hydrogen bond O5-H···O14 1.94 Å	41.25

NN[C@]1(CO)[C@H](S(N)(=O)=O)N[C@]1(C=O)[C@H](S)/C(C=O)=C\C(=O)O:

conformer	shape	ΔE (kJ/mol)
1	H24-N1-N2-C3 167°; N1-N2-C3-C4 -45°; N2-C3-C4-O5 -46°; C3-C4-O5-H29 73°; C3-C6-S7-N8 53°; hydrogen bond N2-H···O22 2.22 Å; hydrogen bond O23-H···O10 2.20 Å	0.00
2	H24-N1-N2-C3 83°; N1-N2-C3-C4 40°; N2-C3-C4-O5 174°; C3-C4-O5-H29 169°; C3-C6-S7-N8 -60°; hydrogen bond N8-H···O22 2.01 Å	3.40
3	H24-N1-N2-C3 80°; N1-N2-C3-C4 40°; N2-C3-C4-O5 53°; C3-C4-O5-H29 -71°; C3-C6-S7-N8 -172°; hydrogen bond N2-H···O9 2.21 Å	6.36
4	H24-N1-N2-C3 -169°; N1-N2-C3-C4 29°; N2-C3-C4-O5 54°; C3-C4-O5-H29 -73°; C3-C6-S7-N8 177°; hydrogen bond N1-H···O9 2.24 Å; hydrogen bond N2-H···O22 2.01 Å; hydrogen bond N11-H···O14 2.20 Å	10.43
5	H24-N1-N2-C3 -85°; N1-N2-C3-C4 48°; N2-C3-C4-O5 45°; C3-C4-O5-H29 45°; C3-C6-S7-N8 67°; hydrogen bond N2-H···O10 2.05 Å	10.80